# Calculated bond dissociation enthalpy by substituent (gas phase, 298.15 K, ±2 kJ/mol)

| substituent | molecule | product | bond dissociation enthalpy (kJ/mol) |
| --- | --- | --- | --- |
| phenyl | CC(Cc1ccccc1)OC(=O)CC(F)(F)F | C[CH]OC(=O)CC(F)(F)F + [CH2]c1ccccc1 | 327 |
| dimethylphosphino | CC(CP(C)C)OC(=O)CC(F)(F)F | C[CH]OC(=O)CC(F)(F)F + [CH2]P(C)C | 354 |
| cyclopropyl | CC(CC1CC1)OC(=O)CC(F)(F)F | C[CH]OC(=O)CC(F)(F)F + [CH2]C1CC1 | 366 |
| phenoxy | CC(COc1ccccc1)OC(=O)CC(F)(F)F | C[CH]OC(=O)CC(F)(F)F + [CH2]Oc1ccccc1 | 368 |
| bromo | CC(CBr)OC(=O)CC(F)(F)F | C[CH]OC(=O)CC(F)(F)F + [CH2]Br | 371 |
| chloromethyl | CC(CCCl)OC(=O)CC(F)(F)F | C[CH]OC(=O)CC(F)(F)F + [CH2]CCl | 376 |
| acetoxy | CC(=O)OCC(C)OC(=O)CC(F)(F)F | [CH2]OC(C)=O + C[CH]OC(=O)CC(F)(F)F | 377 |
| H | CC(C)OC(=O)CC(F)(F)F | [CH3] + C[CH]OC(=O)CC(F)(F)F | 377 |
| allyl | C=CCCC(C)OC(=O)CC(F)(F)F | [CH2]CC=C + C[CH]OC(=O)CC(F)(F)F | 380 |